Vibrations, calculated (gas phase, harmonic)

CC(=O)C1CNCNC1, C6H12N2O:

Frequencies (harmonic, cm-1): 38, 125, 133, 172, 270, 279, 332, 408, 458, 499, 583, 616, 696, 783, 812, 830, 896, 914, 950, 970, 984, 1018, 1048, 1088, 1133, 1168, 1184, 1198, 1218, 1261, 1317, 1356, 1375, 1378, 1391, 1401, 1422, 1471, 1483, 1485, 1486, 1499, 1500, 1525, 1752, 3024, 3028, 3036, 3041, 3045, 3083, 3094, 3112, 3119, 3165, 3506, 3526
Zero-point energy: 488.6 kJ/mol
Entropy at 298.15 K (vibrations below 60 cm^-1 counted as 60): 384.2 J/(mol K)
Rotational constants (GHz): 2.803, 1.310, 1.192

CCOc1cocn1, C5H7NO2:

Frequencies (harmonic, cm-1): 43, 73, 172, 252, 323, 357, 471, 631, 668, 726, 732, 819, 842, 916, 932, 1010, 1080, 1094, 1142, 1177, 1187, 1255, 1307, 1336, 1356, 1400, 1433, 1494, 1508, 1531, 1549, 1661, 3052, 3053, 3097, 3133, 3140, 3287, 3323
Zero-point energy: 314.4 kJ/mol
Entropy at 298.15 K (vibrations below 60 cm^-1 counted as 60): 361.3 J/(mol K)
Rotational constants (GHz): 7.587, 1.174, 1.029